## Conformers (computed, gas phase, atoms numbered as in the SMILES, hydrogens last, from a machine-learned potential, ±0.1 kcal/mol)

### O=C(Nc1ccccn1)c1ccccc1Nc1ccns1

| conformer | shape | relative energy (kcal/mol) |
| --- | --- | --- |
| 1 | O1-C2-N3-C4 -4°; C2-N3-C4-C5 -3°; O1-C2-C10-C11 154°; C14-C15-N16-C17 19°; C15-N16-C17-C18 -175°; hydrogen bond N16-H···O1 1.82 Å | 0.00 |
| 2 | O1-C2-N3-C4 2°; C2-N3-C4-C5 6°; O1-C2-C10-C11 -154°; C14-C15-N16-C17 -21°; C15-N16-C17-C18 177°; hydrogen bond N16-H···O1 1.83 Å | 0.00 |
| 3 | O1-C2-N3-C4 -1°; C2-N3-C4-C5 -6°; O1-C2-C10-C11 161°; C14-C15-N16-C17 -13°; C15-N16-C17-C18 -27°; hydrogen bond N16-H···O1 1.79 Å | 1.30 |

### O=C(Nc1ccccn1)c1ccns1

| conformer | shape | relative energy (kcal/mol) |
| --- | --- | --- |
| 1 | O1-C2-N3-C4 0°; C2-N3-C4-C5 0°; O1-C2-C10-C11 -179° | 0.00 |
| 2 | O1-C2-N3-C4 0°; C2-N3-C4-C5 0°; O1-C2-C10-C11 0° | 0.48 |
| 3 | O1-C2-N3-C4 -164°; C2-N3-C4-C5 29°; O1-C2-C10-C11 -138° | 6.12 |
| 4 | O1-C2-N3-C4 -161°; C2-N3-C4-C5 25°; O1-C2-C10-C11 41° | 6.51 |